Bonds broken and formed (calculated, gas phase, 298.15 K, bond dissociation enthalpies in kcal/mol, ±0.5 kcal/mol):

ethylcyclopropane, CCC1CC1 + hydrogen chloride, Cl -> ClCCC1CC1 + hydrogen, [H][H]: ΔH 15.1 kcal/mol
  broken: C-H in ethylcyclopropane, CCC1CC1 101.4, Cl-H in hydrogen chloride, Cl 103.0
  formed: C-Cl in ClCCC1CC1 85.2, H-H in hydrogen, [H][H] 104.1

COc1ccc(C2CC2)nc1 + hydrogen chloride, Cl -> chlorocyclopropane, ClC1CC1 + 3-methoxypyridine, COc1cccnc1: ΔH 12.6 kcal/mol
  broken: C-C in COc1ccc(C2CC2)nc1 109.3, Cl-H in hydrogen chloride, Cl 103.0
  formed: C-Cl in chlorocyclopropane, ClC1CC1 91.7, C-H in 3-methoxypyridine, COc1cccnc1 108.0